**Bonds broken and formed, calculated (gas phase, 298.15 K, bond dissociation enthalpies in kJ/mol, ±2 kJ/mol)**

COCC(=O)OCS + [H][H] → COCC(=O)O + CS: ΔH -72 kJ/mol
  broken: O-C in COCC(=O)OCS 352, H-H in [H][H] 435
  formed: O-H in COCC(=O)O 462, C-H in CS 397

CCc1ccccc1C(=O)O + N → NC(=O)O + CCc1ccccc1: ΔH -18 kJ/mol
  broken: C-C in CCc1ccccc1C(=O)O 439, N-H in N 449
  formed: C-N in NC(=O)O 435, C-H in CCc1ccccc1 471

O=COCCC1CO1 + ClCl → O=COC(Cl)CC1CO1 + Cl: ΔH -124 kJ/mol
  broken: C-H in O=COCCC1CO1 414, Cl-Cl in ClCl 242
  formed: C-Cl in O=COC(Cl)CC1CO1 349, H-Cl in Cl 431

CC(C)c1nc(CO)co1 + N → CC(C)c1nc(CN)co1 + O: ΔH -13 kJ/mol
  broken: C-O in CC(C)c1nc(CO)co1 347, N-H in N 449
  formed: C-N in CC(C)c1nc(CN)co1 313, O-H in O 496